## Enthalpies of isomers (calculated, gas phase, 298.15 K)

### C10H16O4S (±0.03 eV)

| isomer | enthalpy above the lowest of these (eV) |
| --- | --- |
| C=C[C@H](OC/C=C\CC(C)=O)S(C)(=O)=O | 2.082 |
| C=C[C@@H](C[C@@H](C=C)C(=O)OC)S(C)(=O)=O | 1.358 |
| C=C[C@H]1CC[C@H](C(=O)O)[C@@H](S(C)(=O)=O)C1 | 0.000 |

### C7H12ClN (±0.008 eV)

| isomer | enthalpy above the lowest of these (eV) |
| --- | --- |
| CN(C)/C=C(\Cl)C1CC1 | 0.001 |
| CN(C)/C=C(/Cl)C1CC1 | 0.000 |

### C10H11NO (±0.01 eV)

| isomer | enthalpy above the lowest of these (eV) |
| --- | --- |
| NC(=O)[C@H]1C[C@H]1c1ccccc1 | 0.078 |
| NC(=O)[C@H]1C[C@@H]1c1ccccc1 | 0.000 |

### C8H12N4O3 (±0.03 eV)

| isomer | enthalpy above the lowest of these (eV) |
| --- | --- |
| OCC[C@H]1c2cnnnc2CO[C@@H]1NO | 3.909 |
| C=C(C[C@](O)(CC)c1ncn[nH]1)[N+](=O)[O-] | 3.199 |
| CC(C)c1cnnc(C(=O)OCNO)n1 | 2.719 |
| CN/C(=N\O)c1nnc(O)cc1CCO | 2.515 |
| O=C[C@]1(OCn2cnnc2)CNCOC1 | 2.196 |
| CC(=O)N[C@H](C)N(C(C)=O)c1cnon1 | 1.440 |
| CC(=O)NCCOc1n[nH]nc1C(C)=O | 0.789 |
| C=Cc1nnc(CO)n1C[C@H](O)C(N)=O | 0.621 |
| COC(=O)c1c(N(C)C)cnn1C(N)=O | 0.416 |
| COc1n[nH]c(NC(=O)[C@H]2CCCO2)n1 | 0.311 |
| CCC(=O)n1nnc(NC(=O)OC)c1C | 0.254 |
| COC(=O)c1cc(N)nc([C@H](N)OC)n1 | 0.000 |

### C8H12O4 (±0.01 eV)

| isomer | enthalpy above the lowest of these (eV) |
| --- | --- |
| CC(=O)O[C@H](C[C@H]1CO1)C(C)=O | 0.021 |
| CC(=O)O[C@H](C[C@@H]1CO1)C(C)=O | 0.000 |

### C11H12F2 (±0.01 eV)

| isomer | enthalpy above the lowest of these (eV) |
| --- | --- |
| FC(F)[C@H]1C[C@H]1Cc1ccccc1 | 0.076 |
| FC(F)[C@H]1C[C@@H]1Cc1ccccc1 | 0.000 |

### C12H21N5O2 (±0.04 eV)

| isomer | enthalpy above the lowest of these (eV) |
| --- | --- |
| C[C@H](NO)[C@]1(C)NCC[C@H](/N=N/c2ccoc2)[C@H]1N | 4.094 |
| CCO[C@H]1[C@@H](CCc2ccnnn2)NCN[C@H]1CO | 3.113 |
| CC(=O)N[C@H]1CNC[C@@H]([C@H](N)CCc2cnno2)C1 | 1.741 |
| O=C(NCCOCn1cnnc1)[C@H]1CCCNCC1 | 1.540 |
| CCNC(=O)[C@](N)(C(N)=O)[C@H]1CCCN[C@@H]1C#CN | 0.998 |
| CC[C@H]1CC[C@H](NC(=O)Nc2nc[nH]c2NC)OC1 | 0.000 |

### C13H21N5OSi (±0.04 eV)

| isomer | enthalpy above the lowest of these (eV) |
| --- | --- |
| CNc1ccc(C[Si](C)(C)C)cc1N(C)c1nnno1 | 0.115 |
| C[Si](C)(C)[C@H](N)c1[nH]ccc1OCCc1cncnn1 | 0.000 |